Calculated geometry and vibrations (isolated molecules, Å, at the energy minimum):

**COCNc1cccc(Cl)c1, C8H10ClNO**

Frequencies (harmonic, cm-1): 39, 62, 116, 174, 179, 199, 227, 284, 355, 365, 411, 443, 461, 553, 592, 664, 697, 715, 786, 860, 868, 892, 945, 986, 1009, 1067, 1103, 1120, 1133, 1171, 1185, 1189, 1229, 1269, 1324, 1342, 1358, 1420, 1442, 1476, 1496, 1504, 1521, 1526, 1540, 1631, 1653, 3004, 3016, 3081, 3082, 3151, 3190, 3192, 3216, 3223, 3649
Zero-point energy: 445 kJ/mol
Entropy at 298.15 K (vibrations below 60 cm^-1 counted as 60): 431.0 J/(mol K)
Rotational constants (GHz): 2.466, 0.429, 0.388

21
COCNc1cccc(Cl)c1 C8H10ClNO
C -2.36 2.19 0.41
O -1.12 2.02 1.08
C -0.98 0.75 1.65
N -0.96 -0.31 0.68
C 0.20 -0.62 -0.02
C 1.23 0.31 -0.17
C 2.37 -0.04 -0.88
C 2.51 -1.28 -1.48
C 1.46 -2.19 -1.34
Cl 1.59 -3.75 -2.08
C 0.32 -1.88 -0.63
H -2.39 3.22 0.06
H -2.44 1.51 -0.44
H -3.20 2.02 1.09
H -0.05 0.79 2.21
H -1.81 0.54 2.33
H -1.58 -1.08 0.85
H 1.13 1.29 0.26
H 3.17 0.69 -0.99
H 3.39 -1.55 -2.05
H -0.47 -2.61 -0.53

**C[Si](C)(C)[C@@H](C=O)/C=C/c1ccc([N+](=O)[O-])cc1, C13H17NO3Si**

Frequencies (harmonic, cm-1): 19, 30, 34, 56, 59, 78, 80, 139, 153, 157, 164, 165, 180, 192, 203, 215, 225, 233, 273, 303, 314, 361, 402, 417, 470, 507, 533, 595, 639, 653, 683, 686, 697, 703, 708, 727, 760, 767, 774, 834, 843, 850, 864, 868, 872, 876, 893, 962, 982, 987, 996, 1007, 1032, 1097, 1121, 1134, 1141, 1201, 1236, 1256, 1289, 1293, 1299, 1320, 1333, 1344, 1380, 1384, 1419, 1444, 1456, 1460, 1461, 1467, 1471, 1478, 1535, 1580, 1645, 1648, 1692, 1753, 2930, 3027, 3029, 3030, 3049, 3108, 3110, 3113, 3114, 3118, 3120, 3137, 3174, 3185, 3200, 3234, 3234
Zero-point energy: 721 kJ/mol
Entropy at 298.15 K (vibrations below 60 cm^-1 counted as 60): 619.3 J/(mol K)
Rotational constants (GHz): 0.913, 0.138, 0.130

35
C[Si](C)(C)[C@@H](C=O)/C=C/c1ccc([N+](=O)[O-])cc1 C13H17NO3Si
C -2.04 -1.25 1.99
Si -1.72 -2.20 0.43
C -3.07 -3.46 0.13
C -0.06 -3.03 0.45
C -1.72 -0.95 -1.04
C -3.14 -0.53 -1.25
O -3.64 0.46 -0.76
C -0.81 0.18 -0.70
C 0.49 0.22 -1.00
C 1.41 1.30 -0.64
C 2.79 1.09 -0.76
C 3.71 2.06 -0.42
C 3.23 3.28 0.06
N 4.19 4.32 0.42
O 5.38 4.06 0.31
O 3.75 5.39 0.82
C 1.88 3.54 0.18
C 0.97 2.55 -0.17
H -2.16 -1.92 2.84
H -1.21 -0.57 2.21
H -2.95 -0.65 1.90
H -4.06 -3.00 0.15
H -2.95 -3.96 -0.83
H -3.05 -4.22 0.91
H 0.74 -2.30 0.56
H 0.12 -3.59 -0.47
H 0.00 -3.73 1.29
H -1.37 -1.52 -1.91
H -3.74 -1.22 -1.87
H -1.28 0.98 -0.13
H 0.93 -0.61 -1.54
H 3.14 0.13 -1.13
H 4.77 1.90 -0.50
H 1.55 4.50 0.54
H -0.09 2.75 -0.09

**C[Si](C)(C)[C@@H](C=O)/C=C\c1ccc([N+](=O)[O-])cc1, C13H17NO3Si**

Frequencies (harmonic, cm-1): 19, 27, 36, 50, 70, 79, 103, 127, 144, 156, 165, 177, 183, 197, 202, 223, 230, 256, 276, 299, 319, 359, 420, 451, 500, 532, 564, 606, 636, 649, 683, 688, 696, 704, 710, 733, 759, 767, 775, 785, 816, 855, 863, 866, 870, 873, 888, 963, 980, 989, 1001, 1008, 1034, 1098, 1104, 1120, 1134, 1197, 1215, 1256, 1290, 1293, 1299, 1308, 1326, 1341, 1385, 1418, 1427, 1447, 1454, 1457, 1460, 1466, 1471, 1476, 1533, 1581, 1644, 1647, 1684, 1754, 2925, 3027, 3028, 3030, 3088, 3108, 3110, 3113, 3114, 3119, 3122, 3153, 3179, 3186, 3198, 3233, 3234
Zero-point energy: 721 kJ/mol
Entropy at 298.15 K (vibrations below 60 cm^-1 counted as 60): 612.2 J/(mol K)
Rotational constants (GHz): 0.739, 0.178, 0.173

35
C[Si](C)(C)[C@@H](C=O)/C=C\c1ccc([N+](=O)[O-])cc1 C13H17NO3Si
C 1.50 2.63 2.05
Si 0.21 2.04 0.84
C -0.80 3.47 0.21
C -0.89 0.74 1.59
C 1.13 1.25 -0.66
C 1.82 2.36 -1.38
O 2.98 2.66 -1.22
C 2.05 0.20 -0.16
C 1.81 -1.11 -0.01
C 0.58 -1.84 -0.37
C -0.05 -1.66 -1.60
C -1.22 -2.35 -1.91
C -1.75 -3.22 -0.97
N -2.98 -3.94 -1.29
O -3.52 -3.69 -2.36
O -3.40 -4.74 -0.46
C -1.13 -3.44 0.25
C 0.03 -2.75 0.54
H 1.03 3.17 2.87
H 2.06 1.79 2.47
H 2.21 3.30 1.57
H -0.18 4.27 -0.20
H -1.50 3.15 -0.57
H -1.39 3.90 1.02
H -1.60 0.35 0.86
H -0.30 -0.10 1.97
H -1.45 1.17 2.42
H 0.32 0.87 -1.29
H 1.19 2.94 -2.07
H 3.02 0.57 0.17
H 2.58 -1.71 0.46
H 0.39 -1.01 -2.34
H -1.71 -2.22 -2.86
H -1.57 -4.14 0.95
H 0.52 -2.91 1.49

**C[S@@](=O)[C@H](CC=O)C[C@@H]1CO1, C7H12O3S**

Frequencies (harmonic, cm-1): 50, 67, 73, 104, 135, 148, 210, 218, 238, 247, 266, 311, 352, 432, 475, 574, 622, 708, 723, 755, 775, 858, 892, 942, 952, 965, 979, 1001, 1055, 1091, 1104, 1110, 1149, 1163, 1183, 1207, 1248, 1263, 1297, 1314, 1338, 1353, 1395, 1419, 1444, 1455, 1464, 1472, 1477, 1535, 1775, 2946, 3015, 3032, 3051, 3062, 3063, 3082, 3112, 3157, 3164, 3164, 3208
Zero-point energy: 487 kJ/mol
Entropy at 298.15 K (vibrations below 60 cm^-1 counted as 60): 463.9 J/(mol K)
Rotational constants (GHz): 1.322, 0.702, 0.530

23
C[S@@](=O)[C@H](CC=O)C[C@@H]1CO1 C7H12O3S
C 1.85 0.13 2.36
S 0.83 1.17 1.31
O 1.71 1.63 0.21
C -0.27 -0.12 0.62
C 0.51 -1.12 -0.22
C 0.82 -2.41 0.48
O 0.50 -2.68 1.61
C -1.39 0.58 -0.14
C -0.98 1.17 -1.46
C -1.95 1.30 -2.54
O -0.96 0.26 -2.57
H 2.53 0.80 2.87
H 1.23 -0.41 3.07
H 2.41 -0.57 1.73
H -0.68 -0.62 1.50
H 1.44 -0.68 -0.59
H -0.05 -1.37 -1.13
H 1.37 -3.15 -0.13
H -1.82 1.36 0.49
H -2.18 -0.15 -0.33
H -0.13 1.85 -1.44
H -1.82 2.07 -3.29
H -2.96 0.95 -2.39

**NC(=O)N1[C@@H](N)C[C@@H](F)N[C@@H]2CC[C@]21B(O)O, C8H16BFN4O3**

Frequencies (harmonic, cm-1): 68, 83, 112, 121, 154, 165, 179, 192, 223, 234, 253, 273, 280, 312, 354, 388, 407, 442, 448, 460, 507, 541, 553, 584, 610, 646, 651, 674, 694, 766, 781, 791, 819, 825, 831, 862, 874, 904, 922, 933, 950, 995, 1023, 1037, 1071, 1092, 1106, 1131, 1140, 1160, 1175, 1181, 1196, 1207, 1234, 1247, 1254, 1262, 1267, 1306, 1325, 1354, 1382, 1392, 1409, 1422, 1426, 1447, 1468, 1475, 1480, 1495, 1496, 1513, 1624, 1660, 1714, 3005, 3040, 3055, 3075, 3075, 3092, 3099, 3139, 3156, 3494, 3521, 3528, 3582, 3600, 3668, 3689
Zero-point energy: 723 kJ/mol
Entropy at 298.15 K (vibrations below 60 cm^-1 counted as 60): 508.3 J/(mol K)
Rotational constants (GHz): 0.608, 0.506, 0.370

33
NC(=O)N1[C@@H](N)C[C@@H](F)N[C@@H]2CC[C@]21B(O)O C8H16BFN4O3
N 2.41 1.82 1.50
C 1.52 0.78 1.68
O 1.44 0.15 2.73
N 0.72 0.52 0.61
C 0.50 1.55 -0.40
N 1.65 1.61 -1.31
C -0.90 1.51 -1.07
C -1.28 0.43 -2.07
F -0.30 0.39 -3.09
N -1.47 -0.86 -1.51
C -0.32 -1.31 -0.75
C -0.30 -2.68 -0.08
C 0.54 -2.02 1.04
C -0.13 -0.67 0.64
B -1.46 -0.45 1.53
O -1.31 -0.11 2.83
O -2.71 -0.59 1.03
H 3.08 1.89 2.25
H 2.74 1.96 0.56
H 0.50 2.51 0.13
H 1.56 2.42 -1.91
H 1.64 0.81 -1.92
H -1.66 1.53 -0.29
H -0.98 2.45 -1.61
H -2.20 0.73 -2.58
H -1.72 -1.53 -2.24
H 0.61 -1.19 -1.31
H 0.15 -3.50 -0.64
H -1.29 -2.97 0.28
H 0.40 -2.36 2.06
H 1.60 -2.01 0.80
H -0.37 -0.05 3.06
H -2.66 -0.77 0.08

**NC(=O)N1[C@@H](N)C[C@@H](F)N[C@H]2CC[C@@]21B(O)O, C8H16BFN4O3**

Frequencies (harmonic, cm-1): 55, 72, 78, 113, 140, 160, 190, 201, 225, 258, 268, 275, 303, 335, 371, 381, 416, 427, 448, 474, 478, 505, 518, 574, 592, 598, 605, 630, 666, 670, 707, 755, 778, 805, 820, 824, 874, 881, 913, 945, 952, 986, 1017, 1022, 1039, 1088, 1092, 1105, 1115, 1140, 1157, 1169, 1188, 1200, 1206, 1239, 1247, 1256, 1276, 1286, 1312, 1370, 1374, 1383, 1392, 1401, 1411, 1429, 1440, 1450, 1474, 1490, 1494, 1512, 1645, 1651, 1744, 2996, 3052, 3065, 3077, 3080, 3105, 3110, 3134, 3146, 3517, 3553, 3561, 3619, 3669, 3689, 3860
Zero-point energy: 720 kJ/mol
Entropy at 298.15 K (vibrations below 60 cm^-1 counted as 60): 515.0 J/(mol K)
Rotational constants (GHz): 0.668, 0.474, 0.404

33
NC(=O)N1[C@@H](N)C[C@@H](F)N[C@H]2CC[C@@]21B(O)O C8H16BFN4O3
N 2.96 -0.17 1.12
C 1.86 -0.90 1.50
O 1.89 -1.67 2.45
N 0.74 -0.78 0.69
C -0.53 -0.95 1.38
N -0.95 0.37 1.85
C -1.61 -1.62 0.53
C -2.43 -0.82 -0.48
F -3.24 0.08 0.24
N -1.70 -0.08 -1.46
C -0.27 -0.33 -1.52
C 0.59 0.45 -2.51
C 1.72 0.36 -1.45
C 0.61 0.21 -0.38
B 0.16 1.64 0.20
O 1.12 2.27 0.97
O -0.85 2.40 -0.30
H 3.69 -0.24 1.81
H 2.77 0.78 0.84
H -0.31 -1.64 2.20
H -1.95 0.46 1.92
H -0.52 0.59 2.74
H -2.35 -2.05 1.21
H -1.15 -2.46 0.01
H -3.15 -1.49 -0.95
H -2.13 -0.15 -2.37
H -0.04 -1.39 -1.63
H 0.24 1.47 -2.63
H 0.77 -0.00 -3.49
H 2.29 -0.56 -1.55
H 2.40 1.20 -1.36
H 0.86 3.16 1.19
H -1.48 1.84 -0.78